**Calculated conformers of Sc1ccccc1/C=N/[C@@H]1CC[C@@H]2CCCC[C@@H]2C1 (gas phase, atoms numbered as in the SMILES, hydrogens last, ±0.4 kJ/mol)**

conformer	shape	ΔE (kJ/mol)
1	H20-S1-C2-C3 179°; C6-C7-C8-N9 -178°; C8-N9-C10-C11 -117°; N9 on C10 equatorial; C14 on C13 axial; C17 on C18 equatorial; C12 on C13 equatorial; C19 on C18 axial	0.00
2	H20-S1-C2-C3 1°; C6-C7-C8-N9 3°; C8-N9-C10-C11 -121°; N9 on C10 equatorial; C14 on C13 axial; C17 on C18 equatorial; C12 on C13 equatorial; C19 on C18 axial	10.17
3	H20-S1-C2-C3 -4°; C6-C7-C8-N9 -13°; C8-N9-C10-C11 -125°; N9 on C10 equatorial; C14 on C13 axial; C17 on C18 equatorial; C12 on C13 equatorial; C19 on C18 axial	10.64
4	H20-S1-C2-C3 126°; C6-C7-C8-N9 -12°; C8-N9-C10-C11 67°; N9 on C10 equatorial; C14 on C13 axial; C17 on C18 equatorial; C12 on C13 equatorial; C19 on C18 axial	24.39